Conformers, computed (gas phase, atoms numbered as in the SMILES, hydrogens last, ±0.4 kJ/mol)

CC(=O)OCC(=O)N(C)CC(C)C:

conformer	shape	ΔE (kJ/mol)
1	C1-C2-O4-C5 172°; C2-O4-C5-C6 -70°; O4-C5-C6-O7 -10°; C5-C6-N8-C9 -6°; C6-N8-C10-C11 100°	0.00
2	C1-C2-O4-C5 -170°; C2-O4-C5-C6 73°; O4-C5-C6-O7 3°; C5-C6-N8-C9 179°; C6-N8-C10-C11 -108°	2.54
3	C1-C2-O4-C5 -170°; C2-O4-C5-C6 73°; O4-C5-C6-O7 5°; C5-C6-N8-C9 5°; C6-N8-C10-C11 106°	3.31
4	C1-C2-O4-C5 -170°; C2-O4-C5-C6 71°; O4-C5-C6-O7 6°; C5-C6-N8-C9 -1°; C6-N8-C10-C11 -75°	3.94
5	C1-C2-O4-C5 169°; C2-O4-C5-C6 -73°; O4-C5-C6-O7 -4°; C5-C6-N8-C9 -7°; C6-N8-C10-C11 -84°	4.03

CC(=O)OCC(=O)N(C)CC1CC1:

conformer	shape	ΔE (kJ/mol)
1	C1-C2-O4-C5 -170°; C2-O4-C5-C6 73°; O4-C5-C6-O7 4°; C5-C6-N8-C9 12°; C6-N8-C10-C11 -85°	0.00
2	C1-C2-O4-C5 -171°; C2-O4-C5-C6 72°; O4-C5-C6-O7 6°; C5-C6-N8-C9 2°; C6-N8-C10-C11 102°	0.87
3	C1-C2-O4-C5 170°; C2-O4-C5-C6 -74°; O4-C5-C6-O7 -1°; C5-C6-N8-C9 12°; C6-N8-C10-C11 -87°	1.47
4	C1-C2-O4-C5 170°; C2-O4-C5-C6 -73°; O4-C5-C6-O7 -4°; C5-C6-N8-C9 -179°; C6-N8-C10-C11 111°	3.95

CC(=O)OCC(=O)N(C)CC=O:

conformer	shape	ΔE (kJ/mol)
1	C1-C2-O4-C5 -172°; C2-O4-C5-C6 71°; O4-C5-C6-O7 8°; C5-C6-N8-C9 10°; C6-N8-C10-C11 -89°	0.00
2	C1-C2-O4-C5 -172°; C2-O4-C5-C6 70°; O4-C5-C6-O7 11°; C5-C6-N8-C9 10°; C6-N8-C10-C11 -87°	0.01
3	C1-C2-O4-C5 172°; C2-O4-C5-C6 -73°; O4-C5-C6-O7 -5°; C5-C6-N8-C9 -3°; C6-N8-C10-C11 -102°	1.15
4	C1-C2-O4-C5 177°; C2-O4-C5-C6 -116°; O4-C5-C6-O7 -97°; C5-C6-N8-C9 -172°; C6-N8-C10-C11 -94°	1.99
5	C1-C2-O4-C5 176°; C2-O4-C5-C6 -68°; O4-C5-C6-O7 -46°; C5-C6-N8-C9 172°; C6-N8-C10-C11 81°	2.08

CC(=O)OCC(=O)N(C)CCCO:

conformer	shape	ΔE (kJ/mol)
1	C1-C2-O4-C5 171°; C2-O4-C5-C6 -71°; O4-C5-C6-O7 0°; C5-C6-N8-C9 -9°; C6-N8-C10-C11 91°; hydrogen bond O13-H···O3 1.94 Å	0.00
2	C1-C2-O4-C5 170°; C2-O4-C5-C6 -72°; O4-C5-C6-O7 -5°; C5-C6-N8-C9 -1°; C6-N8-C10-C11 -96°; hydrogen bond O13-H···O7 1.93 Å	2.29
3	C1-C2-O4-C5 171°; C2-O4-C5-C6 -67°; O4-C5-C6-O7 -8°; C5-C6-N8-C9 0°; C6-N8-C10-C11 63°; hydrogen bond O13-H···O3 2.04 Å	8.18
4	C1-C2-O4-C5 -169°; C2-O4-C5-C6 75°; O4-C5-C6-O7 -2°; C5-C6-N8-C9 -178°; C6-N8-C10-C11 -93°	21.26
5	C1-C2-O4-C5 171°; C2-O4-C5-C6 -71°; O4-C5-C6-O7 -6°; C5-C6-N8-C9 -12°; C6-N8-C10-C11 79°	21.44

CC(=O)OCC(=O)N(C)CCF:

conformer	shape	ΔE (kJ/mol)
1	C1-C2-O4-C5 171°; C2-O4-C5-C6 -72°; O4-C5-C6-O7 -5°; C5-C6-N8-C9 -10°; C6-N8-C10-C11 81°	0.00
2	C1-C2-O4-C5 170°; C2-O4-C5-C6 -75°; O4-C5-C6-O7 0°; C5-C6-N8-C9 9°; C6-N8-C10-C11 -79°	0.76
3	C1-C2-O4-C5 173°; C2-O4-C5-C6 -69°; O4-C5-C6-O7 -21°; C5-C6-N8-C9 -180°; C6-N8-C10-C11 -81°	7.10
4	C1-C2-O4-C5 -177°; C2-O4-C5-C6 -169°; O4-C5-C6-O7 -115°; C5-C6-N8-C9 -6°; C6-N8-C10-C11 81°	7.11
5	C1-C2-O4-C5 171°; C2-O4-C5-C6 -71°; O4-C5-C6-O7 -9°; C5-C6-N8-C9 -9°; C6-N8-C10-C11 83°	7.48

CC(=O)OCC(=O)N(C)CCN:

conformer	shape	ΔE (kJ/mol)
1	C1-C2-O4-C5 172°; C2-O4-C5-C6 -67°; O4-C5-C6-O7 -16°; C5-C6-N8-C9 -179°; C6-N8-C10-C11 -97°	0.00
2	C1-C2-O4-C5 -173°; C2-O4-C5-C6 65°; O4-C5-C6-O7 19°; C5-C6-N8-C9 2°; C6-N8-C10-C11 -65°	4.25
3	C1-C2-O4-C5 171°; C2-O4-C5-C6 -69°; O4-C5-C6-O7 -12°; C5-C6-N8-C9 -180°; C6-N8-C10-C11 -99°	5.20
4	C1-C2-O4-C5 -170°; C2-O4-C5-C6 74°; O4-C5-C6-O7 2°; C5-C6-N8-C9 -14°; C6-N8-C10-C11 94°	5.66